Computed bonds broken and formed (isolated molecules, 298.15 K, bond dissociation enthalpies in kJ/mol, machine-learned potential, ±2 kJ/mol):

COC(=O)c1ccc(C#N)o1 + CCl → COC(C)=O + N#Cc1ccc(Cl)o1; broken C-C in COC(=O)c1ccc(C#N)o1 473.2, C-Cl in CCl 349.7; formed C-C in COC(C)=O 395.3, C-Cl in N#Cc1ccc(Cl)o1 421.9; ΔH 822.9 - 817.2 = 5.7 kJ/mol

C=C(C)C=CCC=O + F → C=C(C)C=CCF + C=O; broken C-C in C=C(C)C=CCC=O 267.4, F-H in F 570.3; formed C-F in C=C(C)C=CCF 388.6, C-H in C=O 368.5; ΔH 837.7 - 757.1 = 80.6 kJ/mol